# Computed conformers of C=C(C)/C=C/OCNC(C)=O (isolated molecules, atoms numbered as in the SMILES, hydrogens last, from a machine-learned potential, ±0.1 kcal/mol)

conformer	shape	energy above the lowest (kcal/mol)
1	C1-C2-C4-C5 180°; C4-C5-O6-C7 -169°; C5-O6-C7-N8 72°; O6-C7-N8-C9 -96°; C7-N8-C9-C10 176°	0.00
2	C1-C2-C4-C5 -180°; C4-C5-O6-C7 -2°; C5-O6-C7-N8 -75°; O6-C7-N8-C9 120°; C7-N8-C9-C10 -179°	0.13
3	C1-C2-C4-C5 179°; C4-C5-O6-C7 -1°; C5-O6-C7-N8 -179°; O6-C7-N8-C9 74°; C7-N8-C9-C10 16°	2.14
4	C1-C2-C4-C5 180°; C4-C5-O6-C7 -3°; C5-O6-C7-N8 -74°; O6-C7-N8-C9 -72°; C7-N8-C9-C10 -15°	2.40
5	C1-C2-C4-C5 180°; C4-C5-O6-C7 -1°; C5-O6-C7-N8 -180°; O6-C7-N8-C9 -178°; C7-N8-C9-C10 -178°	3.24